Electron affinities of radicals, calculated (gas phase, 298.15 K, machine-learned potential, ±0.6 kcal/mol)

radical,anion,electron affinity (kcal/mol)
CC(=N)OC[S],CC(=N)OC[S-],56.5
[C]#Cc1cc(OC(C)=O)nc(C(C)=O)c1,[C-]#Cc1cc(OC(C)=O)nc(C(C)=O)c1,90.3
C#Cc1cc(OC([CH2])=O)nc(C(C)=O)c1,C#Cc1cc(OC([CH2-])=O)nc(C(C)=O)c1,60.0
C#Cc1cc(OC(C)=O)nc(C([CH2])=O)c1,C#Cc1cc(OC(C)=O)nc(C([CH2-])=O)c1,54.8